# Calculated acidities (gas phase, 298.15 K, ±1.9 kJ/mol)

## CNC(=O)CSC

ion formed: atom, deprotonation enthalpy (kJ/mol)
- C[N-]C(=O)CSC: N, 1497
- CNC(=O)[CH-]SC: C, 1525

## FCc1cc(Br)n[nH]1

- FCc1cc(Br)n[n-]1: N, 1408

## O=C(CC1CC1)c1cccc(C2CC2)c1

- O=C([CH-]C1CC1)c1cccc(C2CC2)c1: C, 1498